# Acidities, computed (gas phase, 298.15 K, from a machine-learned potential, ±0.6 kcal/mol)

## CC(=O)OCC(=O)C=CCC(C)C

ion formed: atom; deprotonation enthalpy (kcal/mol)
CC(=O)O[CH-]C(=O)C=CCC(C)C: C; 356.7
[CH2-]C(=O)OCC(=O)C=CCC(C)C: C; 363.5

## CC(=O)OCC(=O)C=CCC(F)(F)F

CC(=O)O[CH-]C(=O)C=CCC(F)(F)F: C; 349.4
[CH2-]C(=O)OCC(=O)C=CCC(F)(F)F: C; 357.7

## CC(=O)OCC(=O)C=CCC(N)=O

CC(=O)OCC(=O)C=C[CH-]C(N)=O: C; 337.0
CC(=O)O[CH-]C(=O)C=CCC(N)=O: C; 343.6
CC(=O)OCC(=O)C=CCC([NH-])=O: N; 347.7
[CH2-]C(=O)OCC(=O)C=CCC(N)=O: C; 349.9

## CC(=O)OCC(=O)C=CCC1CC1

CC(=O)O[CH-]C(=O)C=CCC1CC1: C; 355.9
[CH2-]C(=O)OCC(=O)C=CCC1CC1: C; 361.8